A distorted molecule: computed positions (Å), relaxed positions (Å), forces (eV/Å, ±0.009) and work on the way back, half of force times distance (eV); atoms in the order of the SMILES, hydrogens last

OC/C=C\C1CCC1

20
positions, relaxed positions, forces, work
O -2.48 -1.09 2.49 -2.48 -1.09 2.49 0.01 -0.02 0.01 0.00
C -1.53 -0.07 2.18 -1.53 -0.07 2.18 -0.13 0.02 -0.02 0.00
C -1.79 0.53 0.84 -1.79 0.53 0.84 -2.25 1.05 -0.30 0.00
C -0.96 0.55 -0.21 -0.96 0.55 -0.21 -0.11 0.05 0.00 0.00
C 0.42 0.01 -0.29 0.42 0.01 -0.29 -0.03 0.00 -0.01 0.00
C 0.80 -0.84 -1.52 0.80 -0.84 -1.52 0.02 -0.04 0.05 0.00
C 2.18 -0.17 -1.52 2.18 -0.17 -1.52 -0.01 0.01 -0.01 0.00
C 1.56 0.98 -0.70 1.56 0.98 -0.70 0.00 0.00 -0.01 0.00
H -2.47 -1.71 1.77 -2.47 -1.71 1.77 0.00 0.02 0.01 0.00
H -1.65 0.68 2.96 -1.65 0.68 2.96 0.00 0.01 0.01 0.00
H -0.51 -0.45 2.26 -0.51 -0.45 2.26 0.01 0.00 -0.03 0.00
H -2.88 1.02 0.71 -2.78 0.97 0.73 2.48 -1.12 0.30 0.16
H -1.31 1.02 -1.12 -1.31 1.02 -1.12 0.01 0.00 0.00 0.00
H 0.71 -0.51 0.62 0.71 -0.51 0.62 0.01 -0.01 0.01 0.00
H 0.75 -1.93 -1.42 0.75 -1.93 -1.42 0.00 0.02 -0.01 0.00
H 0.21 -0.54 -2.39 0.21 -0.54 -2.39 -0.01 0.01 -0.02 0.00
H 2.90 -0.73 -0.93 2.90 -0.73 -0.93 0.00 0.00 0.00 0.00
H 2.63 0.08 -2.49 2.63 0.08 -2.49 0.00 0.00 0.02 0.00
H 2.15 1.44 0.09 2.15 1.44 0.09 0.01 0.01 0.01 0.00
H 1.17 1.76 -1.35 1.17 1.76 -1.35 0.00 0.00 0.00 0.00

Sum of the work: 0.16 eV. Energy above the relaxed shape: 0.16 eV